Computed positions (Å), a relaxed molecule. Atoms in the order of the SMILES, hydrogens last

CC(C)COC(=N)CS

22
CC(C)COC(=N)CS
C 2.284 -0.714 0.341
C 1.441 0.391 0.959
C 1.727 0.529 2.450
C -0.039 0.133 0.770
O -0.313 0.103 -0.638
C -1.598 -0.113 -0.972
N -2.506 -0.260 -0.105
C -1.706 -0.156 -2.479
S -3.386 -0.254 -3.125
H 2.061 -1.672 0.816
H 3.346 -0.513 0.479
H 2.089 -0.812 -0.725
H 1.679 1.337 0.465
H 2.781 0.740 2.622
H 1.142 1.333 2.897
H 1.483 -0.398 2.974
H -0.646 0.911 1.230
H -0.333 -0.823 1.209
H -3.393 -0.418 -0.576
H -1.184 0.699 -2.902
H -1.194 -1.048 -2.839
H -3.732 1.007 -2.848